**Bond lengths and angles, calculated (gas phase, atoms numbered as in the SMILES, hydrogens last)**

**N#Cn1ncnc1/C=C\NN**

bond: length (Å)
- N1#C2: 1.158
- C2-N3: 1.342
- N3:N4: 1.379
- N4:C5: 1.309
- C5:N6: 1.365
- N6:C7: 1.327
- C7-C8: 1.423
- C8=C9: 1.362
- C9-N10: 1.341
- N10-N11: 1.401
- C7:N3: 1.376

angle: value (degrees)
- N1-C2-N3: 177.3
- C2-N3-N4: 121.9
- C2-N3-C7: 127.4
- N4-N3-C7: 110.7
- N3-N4-C5: 101.2
- N4-C5-N6: 116.2
- C5-N6-C7: 104.0
- N6-C7-C8: 128.2
- N6-C7-N3: 107.8
- C8-C7-N3: 124.0
- C7-C8-C9: 121.4
- C8-C9-N10: 125.4
- C9-N10-N11: 118.9

**C=C[C@H]1CC[C@H](O)[C@H](C(C)=O)C1**

bond: length (Å)
- C1=C2: 1.332
- C2-C3: 1.505
- C3-C4: 1.529
- C4-C5: 1.528
- C5-C6: 1.518
- C6-O7: 1.417
- C6-C8: 1.533
- C8-C9: 1.512
- C9-C10: 1.505
- C9=O11: 1.217
- C8-C12: 1.535
- C12-C3: 1.535

angle: value (degrees)
- C1-C2-C3: 127.3
- C2-C3-C4: 115.0
- C2-C3-C12: 110.3
- C4-C3-C12: 110.0
- C3-C4-C5: 112.9
- C4-C5-C6: 111.6
- C5-C6-O7: 107.5
- C5-C6-C8: 109.8
- O7-C6-C8: 111.7
- C6-C8-C9: 112.5
- C6-C8-C12: 110.2
- C9-C8-C12: 109.8
- C8-C9-C10: 117.0
- C8-C9-O11: 122.0